**Calculated bonds broken and formed (isolated molecules, 298.15 K, bond dissociation enthalpies in kJ/mol, ±2 kJ/mol)**

C=Cc1cccc(C(=O)OCCO)c1 + hydrogen ([H][H]) → styrene (C=Cc1ccccc1) + O=COCCO; broken C-C in C=Cc1cccc(C(=O)OCCO)c1 452, H-H in hydrogen ([H][H]) 435; formed C-H in styrene (C=Cc1ccccc1) 471, C-H in O=COCCO 414; ΔH 887 - 885 = 2 kJ/mol